# Calculated bonds broken and formed (gas phase, 298.15 K, bond dissociation enthalpies in kJ/mol, ±2 kJ/mol)

OCCOc1ccccc1 + water (O) -> phenol (Oc1ccccc1) + ethylene glycol (OCCO): ΔH 15.7 kJ/mol
  broken: C-O in OCCOc1ccccc1 426.8, O-H in water (O) 496.4
  formed: C-O in phenol (Oc1ccccc1) 465.9, O-H in ethylene glycol (OCCO) 441.6